Calculated isomers (gas phase, 298.15 K, from a machine-learned potential, ±1.2 kJ/mol)

C6H9NO4

| isomer | enthalpy above the lowest of these (kJ/mol) |
| --- | --- |
| CO/C=C/C(=O)OCC(N)=O | 0.0 |
| CO/C=C\C(=O)OCC(N)=O | 15.6 |

C13H25BN3O4PS

| isomer | enthalpy above the lowest of these (kJ/mol) |
| --- | --- |
| C#COB(O)CN(C)[C@]1(CO)C[C@@H]2S[C@](O)(P(C)C)N[C@]2(C)N1 | 0.0 |
| C#COB(O)CN(C)[C@]1(CO)C[C@H]2S[C@](O)(P(C)C)N[C@@]2(C)N1 | 0.5 |

C13H13F2N3S

| isomer | enthalpy above the lowest of these (kJ/mol) |
| --- | --- |
| CN(/C(S)=C\n1cccn1)c1ccc(C(F)F)cc1 | 0.0 |
| CN(/C(S)=C/n1cccn1)c1ccc(C(F)F)cc1 | 1.9 |